## Computed conformers (gas phase, atoms numbered as in the SMILES, hydrogens last, from a machine-learned potential, ±0.1 kcal/mol)

### C=C(C=O)CO/C=C\F

conformer,shape,relative energy (kcal/mol)
1,C1-C2-C3-O4 -179°; C1-C2-C5-O6 7°; C2-C5-O6-C7 80°; C5-O6-C7-C8 -151°,0.00
2,C1-C2-C3-O4 180°; C1-C2-C5-O6 -7°; C2-C5-O6-C7 -81°; C5-O6-C7-C8 146°,0.02
3,C1-C2-C3-O4 180°; C1-C2-C5-O6 0°; C2-C5-O6-C7 177°; C5-O6-C7-C8 168°,0.03
4,C1-C2-C3-O4 -180°; C1-C2-C5-O6 0°; C2-C5-O6-C7 -180°; C5-O6-C7-C8 0°,0.32
5,C1-C2-C3-O4 178°; C1-C2-C5-O6 6°; C2-C5-O6-C7 80°; C5-O6-C7-C8 -4°,0.45

### C=C(C=O)CO/C=C/N

conformer,shape,relative energy (kcal/mol)
1,C1-C2-C3-O4 180°; C1-C2-C5-O6 -2°; C2-C5-O6-C7 -179°; C5-O6-C7-C8 -3°; C7-C8-N9-H17 -134°,0.00
2,C1-C2-C3-O4 -179°; C1-C2-C5-O6 6°; C2-C5-O6-C7 82°; C5-O6-C7-C8 -9°; C7-C8-N9-H17 -13°,0.96
3,C1-C2-C3-O4 -179°; C1-C2-C5-O6 1°; C2-C5-O6-C7 175°; C5-O6-C7-C8 130°; C7-C8-N9-H17 -15°,0.97
4,C1-C2-C3-O4 -180°; C1-C2-C5-O6 3°; C2-C5-O6-C7 80°; C5-O6-C7-C8 173°; C7-C8-N9-H17 135°,1.57
5,C1-C2-C3-O4 -173°; C1-C2-C5-O6 -101°; C2-C5-O6-C7 -176°; C5-O6-C7-C8 1°; C7-C8-N9-H17 132°,2.36

### C=C(C=O)CO/C=C\OC(F)(F)F

conformer,shape,relative energy (kcal/mol)
1,C1-C2-C3-O4 -179°; C1-C2-C5-O6 0°; C2-C5-O6-C7 178°; C5-O6-C7-C8 170°; C7-C8-O9-C10 -154°,0.00
2,C1-C2-C3-O4 -179°; C1-C2-C5-O6 7°; C2-C5-O6-C7 80°; C5-O6-C7-C8 -155°; C7-C8-O9-C10 -178°,0.02
3,C1-C2-C3-O4 -178°; C1-C2-C5-O6 -7°; C2-C5-O6-C7 -79°; C5-O6-C7-C8 3°; C7-C8-O9-C10 143°,0.32
4,C1-C2-C3-O4 179°; C1-C2-C5-O6 10°; C2-C5-O6-C7 77°; C5-O6-C7-C8 -1°; C7-C8-O9-C10 168°,0.97
5,C1-C2-C3-O4 177°; C1-C2-C5-O6 89°; C2-C5-O6-C7 79°; C5-O6-C7-C8 -163°; C7-C8-O9-C10 -165°,1.20